Electron affinities of radicals, computed (gas phase, 298.15 K, ±2 kJ/mol)

| radical | anion | electron affinity (kJ/mol) |
| --- | --- | --- |
| CCC[CH]C(=O)N=[N+]=[N-] | CCC[CH-]C(=O)N=[N+]=[N-] | 211.1 |